## Geometry (calculated, gas phase, Å, at the energy minimum)

### C[Si](C)(C)[C@@H](O)C(=O)CO, C6H14O3Si

Rotational constants (GHz): 1.594, 0.763, 0.651

24
C6H14O3Si
C 1.716 -1.086 -0.759
Si 0.377 -0.835 0.508
C -1.176 -1.753 0.022
C 0.925 -1.357 2.207
C 0.079 1.061 0.637
O 1.308 1.604 1.104
C -0.304 1.675 -0.661
O 0.521 2.271 -1.334
C -1.731 1.582 -1.146
O -1.840 1.974 -2.484
H 1.960 -2.146 -0.853
H 2.623 -0.555 -0.474
H 1.408 -0.726 -1.742
H -1.435 -1.605 -1.027
H -1.021 -2.824 0.170
H -2.033 -1.462 0.631
H 0.119 -1.250 2.934
H 1.237 -2.403 2.206
H 1.765 -0.747 2.538
H -0.711 1.254 1.371
H 1.658 2.113 0.359
H -2.108 0.565 -1.024
H -2.328 2.229 -0.490
H -1.010 2.422 -2.694

### N#Cc1ccc([C@@H](O)C(=O)CO)cc1, C10H9NO3

Rotational constants (GHz): 1.394, 0.356, 0.320

23
C10H9NO3
N -3.015 2.574 3.558
C -2.348 1.897 2.898
C -1.520 1.061 2.077
C -2.100 0.064 1.290
C -1.297 -0.742 0.497
C 0.084 -0.558 0.484
C 0.945 -1.403 -0.428
O 0.482 -2.719 -0.491
C 0.990 -0.810 -1.834
O 0.734 -1.513 -2.789
C 1.365 0.636 -2.029
O 1.491 0.955 -3.383
C 0.658 0.427 1.282
C -0.136 1.241 2.077
H -3.171 -0.074 1.307
H -1.733 -1.527 -0.103
H 1.976 -1.375 -0.050
H 0.441 -2.948 -1.430
H 0.596 1.250 -1.549
H 2.304 0.830 -1.501
H 1.214 0.174 -3.877
H 1.733 0.556 1.293
H 0.305 2.004 2.701

### N[C@@H](O)C(=O)CO, C3H7NO3

Rotational constants (GHz): 3.724, 2.321, 1.596

14
C3H7NO3
N -0.740 0.572 -1.219
C 0.528 0.654 -0.516
O 1.032 1.949 -0.385
C 0.322 0.037 0.867
O 0.551 0.696 1.857
C -0.215 -1.375 0.955
O -0.249 -2.058 -0.270
H -1.402 1.212 -0.796
H -0.613 0.877 -2.175
H 1.239 0.034 -1.065
H 1.058 2.132 0.565
H -1.201 -1.309 1.427
H 0.430 -1.930 1.634
H -0.739 -1.491 -0.880